# Bond lengths and angles, calculated (isolated molecules, atoms numbered as in the SMILES, hydrogens last)

## COC(=O)[C@H](CF)c1ccccc1

| bond | length (Å) |
| --- | --- |
| C1-O2 | 1.433 |
| O2-C3 | 1.337 |
| C3=O4 | 1.205 |
| C3-C5 | 1.514 |
| C5-C6 | 1.516 |
| C6-F7 | 1.386 |
| C5-C8 | 1.515 |
| C8:C9 | 1.396 |
| C9:C10 | 1.390 |
| C10:C11 | 1.391 |
| C11:C12 | 1.390 |
| C12:C13 | 1.391 |
| C13:C8 | 1.393 |
| C1-H14 | 1.087 |
| C1-H15 | 1.083 |
| C1-H16 | 1.086 |
| C5-H17 | 1.089 |
| C6-H18 | 1.088 |
| C6-H19 | 1.089 |
| C9-H20 | 1.082 |
| C10-H21 | 1.081 |
| C11-H22 | 1.081 |
| C12-H23 | 1.081 |
| C13-H24 | 1.082 |

| angle | value (degrees) |
| --- | --- |
| C1-O2-C3 | 114.3 |
| O2-C3-O4 | 124.0 |
| O2-C3-C5 | 111.4 |
| O4-C3-C5 | 124.6 |
| C3-C5-C6 | 109.9 |
| C3-C5-C8 | 110.2 |
| C6-C5-C8 | 109.9 |
| C5-C6-F7 | 109.4 |
| C5-C8-C9 | 120.8 |
| C5-C8-C13 | 120.0 |
| C9-C8-C13 | 119.2 |
| C8-C9-C10 | 120.2 |
| C9-C10-C11 | 120.3 |
| C10-C11-C12 | 119.7 |

## COC(=O)[C@H](NC(C)=O)c1ccccc1

| bond | length (Å) |
| --- | --- |
| C1-O2 | 1.434 |
| O2-C3 | 1.331 |
| C3=O4 | 1.207 |
| C3-C5 | 1.514 |
| C5-N6 | 1.444 |
| N6-C7 | 1.357 |
| C7-C8 | 1.507 |
| C7=O9 | 1.220 |
| C5-C10 | 1.518 |
| C10:C11 | 1.391 |
| C11:C12 | 1.391 |
| C12:C13 | 1.390 |
| C13:C14 | 1.391 |
| C14:C15 | 1.389 |
| C15:C10 | 1.394 |
| C1-H16 | 1.086 |
| C1-H17 | 1.083 |
| C1-H18 | 1.087 |
| C5-H19 | 1.090 |
| N6-H20 | 1.006 |
| C8-H21 | 1.088 |
| C8-H22 | 1.088 |
| C8-H23 | 1.087 |
| C11-H24 | 1.081 |
| C12-H25 | 1.081 |
| C13-H26 | 1.081 |
| C14-H27 | 1.081 |
| C15-H28 | 1.083 |

| angle | value (degrees) |
| --- | --- |
| C1-O2-C3 | 114.7 |
| O2-C3-O4 | 124.4 |
| O2-C3-C5 | 111.3 |
| O4-C3-C5 | 124.2 |
| C3-C5-N6 | 107.8 |
| C3-C5-C10 | 110.2 |
| N6-C5-C10 | 112.7 |
| C5-N6-C7 | 120.6 |
| N6-C7-C8 | 115.7 |
| N6-C7-O9 | 121.9 |
| C8-C7-O9 | 122.4 |
| C5-C10-C11 | 119.7 |
| C5-C10-C15 | 120.7 |
| C11-C10-C15 | 119.6 |

## COC(=O)[C@H](OC(C)=O)c1ccccc1

| bond | length (Å) |
| --- | --- |
| C1-O2 | 1.433 |
| O2-C3 | 1.334 |
| C3=O4 | 1.201 |
| C3-C5 | 1.523 |
| C5-O6 | 1.424 |
| O6-C7 | 1.353 |
| C7-C8 | 1.496 |
| C7=O9 | 1.203 |
| C5-C10 | 1.504 |
| C10:C11 | 1.395 |
| C11:C12 | 1.388 |
| C12:C13 | 1.392 |
| C13:C14 | 1.389 |
| C14:C15 | 1.391 |
| C15:C10 | 1.390 |
| C1-H16 | 1.086 |
| C1-H17 | 1.087 |
| C1-H18 | 1.083 |
| C5-H19 | 1.088 |
| C8-H20 | 1.084 |
| C8-H21 | 1.087 |
| C8-H22 | 1.089 |
| C11-H23 | 1.081 |
| C12-H24 | 1.081 |
| C13-H25 | 1.081 |
| C14-H26 | 1.081 |
| C15-H27 | 1.082 |

| angle | value (degrees) |
| --- | --- |
| C1-O2-C3 | 114.4 |
| O2-C3-O4 | 125.1 |
| O2-C3-C5 | 110.0 |
| O4-C3-C5 | 124.8 |
| C3-C5-O6 | 109.3 |
| C3-C5-C10 | 109.8 |
| O6-C5-C10 | 108.1 |
| C5-O6-C7 | 114.2 |
| O6-C7-C8 | 110.9 |
| O6-C7-O9 | 122.9 |
| C8-C7-O9 | 126.3 |
| C5-C10-C11 | 119.9 |
| C5-C10-C15 | 120.3 |
| C11-C10-C15 | 119.8 |